# Calculated conformers (isolated molecules, atoms numbered as in the SMILES, hydrogens last, machine-learned potential, ±0.004 eV)

## C/C(=C\c1ccc([N+](=O)[O-])cc1)C1CC1

conformer  shape                                                  relative energy (eV)
1          C2-C3-C4-C5 143°; C6-C7-N8-O9 180°; C1-C2-C13-C14 27°  0.000
2          C2-C3-C4-C5 -42°; C6-C7-N8-O9 1°; C1-C2-C13-C14 87°    0.014
3          C2-C3-C4-C5 44°; C6-C7-N8-O9 -1°; C1-C2-C13-C14 157°   0.028

## Cc1cnc2cc(CCO)ccc2c1CO[C@@H]1CC[C@@H]2CCC[C@@H]21

conformer  shape                                                                                               relative energy (eV)
1          C6-C7-C8-C9 -98°; C7-C8-C9-O10 63°; C8-C9-O10-H34 -55°; C13-C14-C15-O16 58°; C14-C15-O16-C17 69°    0.000
2          C6-C7-C8-C9 -96°; C7-C8-C9-O10 64°; C8-C9-O10-H34 -55°; C13-C14-C15-O16 110°; C14-C15-O16-C17 -70°  0.042
3          C6-C7-C8-C9 86°; C7-C8-C9-O10 61°; C8-C9-O10-H34 -62°; C13-C14-C15-O16 70°; C14-C15-O16-C17 -173°   0.056
4          C6-C7-C8-C9 89°; C7-C8-C9-O10 61°; C8-C9-O10-H34 -63°; C13-C14-C15-O16 -71°; C14-C15-O16-C17 177°   0.056
5          C6-C7-C8-C9 85°; C7-C8-C9-O10 61°; C8-C9-O10-H34 -63°; C13-C14-C15-O16 92°; C14-C15-O16-C17 173°    0.058